**Conformers, calculated (gas phase, atoms numbered as in the SMILES, hydrogens last, ±0.1 kcal/mol)**

**C=C[C@@]12CCN[C@@](C=O)(S(=O)(=O)N[C@]3(F)CCNS3)C[C@@H]1C2**

conformer,shape,energy above the lowest (kcal/mol)
1,C1-C2-C3-C4 123°; N6-C7-C8-O9 -11°; N6-C7-S10-O11 -167°; C7-S10-N13-C14 -96°; S10-N13-C14-F15 59°; hydrogen bond N6-H···O9 2.15 Å,0.00
2,C1-C2-C3-C4 -124°; N6-C7-C8-O9 -10°; N6-C7-S10-O11 -167°; C7-S10-N13-C14 -96°; S10-N13-C14-F15 59°; hydrogen bond N6-H···O9 2.15 Å,0.48
3,C1-C2-C3-C4 122°; N6-C7-C8-O9 -3°; N6-C7-S10-O11 -172°; C7-S10-N13-C14 113°; S10-N13-C14-F15 77°; hydrogen bond N6-H···O9 2.16 Å,1.27
4,C1-C2-C3-C4 125°; N6-C7-C8-O9 -97°; N6-C7-S10-O11 -155°; C7-S10-N13-C14 -113°; S10-N13-C14-F15 74°,2.27
5,C1-C2-C3-C4 121°; N6-C7-C8-O9 74°; N6-C7-S10-O11 -171°; C7-S10-N13-C14 100°; S10-N13-C14-F15 -70°; hydrogen bond N13-H···O9 2.10 Å,2.52

**C=C[C@@]12CCN[C@@](C=O)(S(=O)(=O)N[C@]3(F)CCNS3)C[C@H]1C2**

conformer,shape,energy above the lowest (kcal/mol)
1,C1-C2-C3-C4 10°; N6-C7-C8-O9 -143°; N6-C7-S10-O11 -176°; C7-S10-N13-C14 -100°; S10-N13-C14-F15 64°,0.00
2,C1-C2-C3-C4 8°; N6-C7-C8-O9 3°; N6-C7-S10-O11 177°; C7-S10-N13-C14 115°; S10-N13-C14-F15 67°,1.86
3,C1-C2-C3-C4 136°; N6-C7-C8-O9 18°; N6-C7-S10-O11 -40°; C7-S10-N13-C14 -97°; S10-N13-C14-F15 69°,4.34
4,C1-C2-C3-C4 129°; N6-C7-C8-O9 2°; N6-C7-S10-O11 52°; C7-S10-N13-C14 115°; S10-N13-C14-F15 166°,4.44
5,C1-C2-C3-C4 127°; N6-C7-C8-O9 106°; N6-C7-S10-O11 54°; C7-S10-N13-C14 87°; S10-N13-C14-F15 155°; hydrogen bond N13-H···O9 2.20 Å,6.47

**C=C[C@@]12CCN[C@](C=O)(S(=O)(=O)N[C@@]3(F)CCNS3)C[C@@H]1C2**

conformer,shape,energy above the lowest (kcal/mol)
1,C1-C2-C3-C4 129°; N6-C7-C8-O9 15°; N6-C7-S10-O11 -53°; C7-S10-N13-C14 133°; S10-N13-C14-F15 68°; hydrogen bond N6-H···O9 2.12 Å,0.00
2,C1-C2-C3-C4 -117°; N6-C7-C8-O9 -13°; N6-C7-S10-O11 157°; C7-S10-N13-C14 -113°; S10-N13-C14-F15 -84°,0.97
3,C1-C2-C3-C4 131°; N6-C7-C8-O9 139°; N6-C7-S10-O11 42°; C7-S10-N13-C14 67°; S10-N13-C14-F15 -83°,3.12
4,C1-C2-C3-C4 -179°; N6-C7-C8-O9 -15°; N6-C7-S10-O11 160°; C7-S10-N13-C14 -125°; S10-N13-C14-F15 -178°,4.00

**CC(=O)CC[SiH2]C(C)=O**

conformer,shape,energy above the lowest (kcal/mol)
1,C1-C2-C4-C5 -178°; C2-C4-C5-Si6 -49°; C4-C5-Si6-C7 -18°; C5-Si6-C7-C8 140°,0.00
2,C1-C2-C4-C5 94°; C2-C4-C5-Si6 53°; C4-C5-Si6-C7 -76°; C5-Si6-C7-C8 146°,1.84
3,C1-C2-C4-C5 -177°; C2-C4-C5-Si6 -177°; C4-C5-Si6-C7 -63°; C5-Si6-C7-C8 -176°,2.53
4,C1-C2-C4-C5 173°; C2-C4-C5-Si6 -65°; C4-C5-Si6-C7 -53°; C5-Si6-C7-C8 -155°,2.75